Bonds broken and formed, calculated (gas phase, 298.15 K, bond dissociation enthalpies in kcal/mol, ±0.6 kcal/mol):

CCc1cccc(C(=O)NCC(N)=O)c1 + Br -> CCc1cccc(C(=O)NCBr)c1 + NC=O: ΔH 11.6 kcal/mol
  broken: C-C in CCc1cccc(C(=O)NCC(N)=O)c1 82.2, Br-H in Br 87.2
  formed: C-Br in CCc1cccc(C(=O)NCBr)c1 64.0, C-H in NC=O 93.8